Isomers of C7H10F2, computed (isolated molecules, 298.15 K, ±0.8 kJ/mol)

isomer	relative enthalpy (kJ/mol)
C=C[C@H]1CC[C@@H]1C(F)F	0
C=C[C@H]1CC[C@H]1C(F)F	6